Enthalpies of homolysis, computed (gas phase, 298.15 K, ±2 kJ/mol):

NCc1ccnc(C(=O)O)c1

bond	radicals formed	enthalpy of homolysis (kJ/mol)
C-N	[NH2] + [CH2]c1ccnc(C(=O)O)c1	313
C-H	N[CH]c1ccnc(C(=O)O)c1 + [H]	327
C-C	[CH2]N + O=C(O)c1c[c]ccn1	405
N-H	[NH]Cc1ccnc(C(=O)O)c1 + [H]	419
C-C	NCc1c[c]ncc1 + O=[C]O	433
C-H	NCc1c[c]nc(C(=O)O)c1 + [H]	456
O-H	NCc1ccnc(C([O])=O)c1 + [H]	473
C-O	NCc1ccnc([C]=O)c1 + [OH]	474
C-H	NCc1[c]cnc(C(=O)O)c1 + [H]	479
C-H	NCc1[c]c(C(=O)O)ncc1 + [H]	484

CN(C)c1cccc(C(=O)CF)c1

bond	radicals formed	enthalpy of homolysis (kJ/mol)
C-N	[CH3] + C[N]c1cccc(C(=O)CF)c1	297
C-C	CN(C)c1cccc([C]=O)c1 + [CH2]F	342
C-H	[CH2]N(C)c1cccc(C(=O)CF)c1 + [H]	378
C-H	CN(C)c1cccc(C(=O)[CH]F)c1 + [H]	380
C-N	C[N]C + O=C(CF)c1c[c]ccc1	400
C-C	CN(C)c1c[c]ccc1 + O=[C]CF	410
C-F	[CH2]C(=O)c1cccc(N(C)C)c1 + [F]	429
C-H	CN(C)c1[c]c(C(=O)CF)ccc1 + [H]	465
C-H	CN(C)c1[c]ccc(C(=O)CF)c1 + [H]	466
C-H	CN(C)c1c[c]cc(C(=O)CF)c1 + [H]	471
C-H	CN(C)c1cc[c]c(C(=O)CF)c1 + [H]	471

O=C(O)C(S)C(=O)O

bond	radicals formed	enthalpy of homolysis (kJ/mol)
C-S	O=C(O)[CH]C(=O)O + [SH]	266
C-C	O=[C]O + O=C(O)[CH]S	298
C-H	O=C(O)[C](S)C(=O)O + [H]	339
S-H	O=C(O)C([S])C(=O)O + [H]	372
O-H	[O]C(=O)C(S)C(=O)O + [H]	456
C-O	O=[C]C(S)C(=O)O + [OH]	456